Reaction enthalpies from bond strengths (computed, gas phase, 298.15 K, bond dissociation enthalpies in kJ/mol, machine-learned potential, ±3 kJ/mol)

c1ncc2c(n1)CC1CCCC1C2 + ClCl -> ClC1c2ncncc2CC2CCCC21 + Cl: ΔH -118 kJ/mol
  broken: C-H in c1ncc2c(n1)CC1CCCC1C2 367, Cl-Cl in ClCl 242
  formed: C-Cl in ClC1c2ncncc2CC2CCCC21 296, H-Cl in Cl 431